## Acidities (computed, isolated molecules, 298.15 K, from a machine-learned potential, ±2 kJ/mol)

### Cc1cccc(C(=O)NCO)c1

ion formed	atom	deprotonation enthalpy (kJ/mol)
Cc1cccc(C(=O)[N-]CO)c1	N	1454
Cc1cccc(C(=O)NC[O-])c1	O	1507

### Cc1cccc(C(=O)NCS(C)(=O)=O)c1

ion formed	atom	deprotonation enthalpy (kJ/mol)
Cc1cccc(C(=O)[N-]CS(C)(=O)=O)c1	N	1411
[CH2-]S(=O)(=O)CNC(=O)c1cccc(C)c1	C	1504
Cc1cccc(C(=O)N[CH-]S(C)(=O)=O)c1	C	1504

### N#CCNC(=O)c1cccc(-c2ccccc2)c1

ion formed	atom	deprotonation enthalpy (kJ/mol)
N#CC[N-]C(=O)c1cccc(-c2ccccc2)c1	N	1405
N#C[CH-]NC(=O)c1cccc(-c2ccccc2)c1	C	1485

### N#CCNC(=O)c1cccc(Br)c1

ion formed	atom	deprotonation enthalpy (kJ/mol)
N#CC[N-]C(=O)c1cccc(Br)c1	N	1392
N#C[CH-]NC(=O)c1cccc(Br)c1	C	1485